# Calculated conformers of N#CCC(=O)c1ccccc1 (isolated molecules, atoms numbered as in the SMILES, hydrogens last, ±0.4 kJ/mol)

conformer: shape, energy above the lowest (kJ/mol)
1: C2-C3-C4-O5 117°; C3-C4-C6-C7 -2°, 0.0
2: C2-C3-C4-O5 0°; C3-C4-C6-C7 0°, 2.5